# Computed reaction energies (gas phase, 298.15 K, ±3 kJ/mol)

reaction	reaction enthalpy (kJ/mol)
CC#CC=C=CC(C)(C)C + [H][H] → CC=CC=C=CC(C)(C)C	-173.5
CC(=O)NN1CCC(OC(C)=O)C1 + O → CC(=O)O + CC(=O)OC1CCN(N)C1	19.5
C=C(C=CNC(C)=O)CF + ClCl → C=C(C=CNC(C)=O)C(F)Cl + Cl	-121.9